Computed reaction thermochemistry (isolated molecules, 298.15 K, machine-learned potential, ±0.8 kcal/mol)

{"reaction": "O=C(C[N+](=O)[O-])c1cccc(Br)c1 + methylamine, CN -> CN=C(C[N+](=O)[O-])c1cccc(Br)c1 + water, O", "type": "imine formation with methylamine", "reaction_enthalpy_kcal_per_mol": -2.6, "delta_g_kcal_per_mol": -1.2}
{"reaction": "O=C(C[N+](=O)[O-])c1cccc(Br)c1 + chlorine, ClCl -> O=C(C[N+](=O)[O-])c1ccc(Cl)c(Br)c1 + hydrogen chloride, Cl", "type": "chlorination of the aromatic ring", "reaction_enthalpy_kcal_per_mol": -26.8, "delta_g_kcal_per_mol": -26.0}
{"reaction": "O=C(C[N+](=O)[O-])c1cccc(Br)c1 + hydrogen, [H][H] -> O=[N+]([O-])CC(O)c1cccc(Br)c1", "type": "hydrogenation of the C=O bond", "reaction_enthalpy_kcal_per_mol": -17.8, "delta_g_kcal_per_mol": -8.3}
{"reaction": "O=C(C[N+](=O)[O-])c1cccc(Br)c1 + nitric acid, O[N+](=O)[O-] -> O=C(C[N+](=O)[O-])c1cccc(Br)c1[N+](=O)[O-] + water, O", "type": "nitration of the aromatic ring with nitric acid", "reaction_enthalpy_kcal_per_mol": -18.2, "delta_g_kcal_per_mol": -16.5}
{"reaction": "O=C(C[N+](=O)[O-])c1cccc(Br)c1 + hydrogen cyanide, C#N -> N#CC(O)(C[N+](=O)[O-])c1cccc(Br)c1", "type": "addition of hydrogen cyanide to the carbonyl group", "reaction_enthalpy_kcal_per_mol": -10.3, "delta_g_kcal_per_mol": 1.6}
{"reaction": "O=C(C[N+](=O)[O-])c1cccc(Br)c1 + chlorine, ClCl -> O=C(c1cccc(Br)c1)C(Cl)[N+](=O)[O-] + hydrogen chloride, Cl", "type": "chlorination of a saturated carbon", "reaction_enthalpy_kcal_per_mol": -21.2, "delta_g_kcal_per_mol": -20.1}
{"reaction": "O=C(C[N+](=O)[O-])c1cccc(Br)c1 + chlorine, ClCl -> O=C(C[N+](=O)[O-])c1cccc(Br)c1Cl + hydrogen chloride, Cl", "type": "chlorination of the aromatic ring", "reaction_enthalpy_kcal_per_mol": -23.3, "delta_g_kcal_per_mol": -22.2}
{"reaction": "O=C(C[N+](=O)[O-])c1cccc(Br)c1 + 3 hydrogen, [H][H] -> NCC(=O)c1cccc(Br)c1 + 2 water, O", "type": "reduction of the nitro group with hydrogen", "reaction_enthalpy_kcal_per_mol": -108.9, "delta_g_kcal_per_mol": -106.0}